A distorted molecule, calculated positions (Å), displacements from the relaxed shape (Å), forces (kcal/mol/Å, ±0.2) and work on the way back, half of force times distance (kcal/mol). Atoms in the order of the SMILES, hydrogens last

N#C[C@@H](Cc1ccc([N+](=O)[O-])cc1)OC(F)(F)F:

25
positions, displacements, forces, work
N 0.504 -1.463 -4.594 0.000 0.000 0.000 -0.6 -1.1 -0.2 0.0
C 0.292 -1.254 -3.478 0.000 0.000 0.000 4.2 9.0 5.8 0.0
C 0.073 -0.937 -2.056 0.000 0.000 0.000 3.7 -60.6 14.5 0.0
C 0.847 0.181 -1.529 0.152 -0.230 0.175 -116.0 144.8 -129.9 36.8
C 0.594 0.689 -0.231 0.000 0.000 0.000 24.5 -23.7 65.8 0.0
C 1.583 0.227 0.638 0.000 0.000 0.000 0.1 7.8 26.3 0.0
C 1.485 0.441 2.005 0.000 0.000 0.000 4.6 0.9 3.3 0.0
C 0.381 1.125 2.486 0.000 0.000 0.000 1.8 -0.9 0.7 0.0
N 0.270 1.360 3.933 0.000 0.000 0.000 1.2 -1.2 0.4 0.0
O 1.164 0.927 4.645 0.000 0.000 0.000 -0.8 0.5 -0.5 0.0
O -0.709 1.971 4.331 0.000 0.000 0.000 -0.7 0.5 0.2 0.0
C -0.619 1.599 1.653 0.000 0.000 0.000 2.3 0.1 -2.6 0.0
C -0.504 1.373 0.288 0.000 0.000 0.000 -3.4 -0.2 -9.9 0.0
O -1.328 -0.844 -1.787 0.000 0.000 0.000 8.0 11.6 -0.2 0.0
C -1.912 -1.986 -1.364 0.000 0.000 0.000 1.8 -2.8 0.5 0.0
F -1.742 -2.986 -2.228 0.000 0.000 0.000 -0.7 0.4 0.4 0.0
F -1.416 -2.393 -0.194 0.000 0.000 0.000 -0.4 0.3 0.1 0.0
F -3.197 -1.753 -1.220 0.000 0.000 0.000 0.5 0.5 -0.4 0.0
H 0.518 -1.725 -1.447 0.000 0.000 0.000 -12.9 -24.4 -6.4 0.0
H 1.738 0.388 -2.021 0.000 0.000 0.000 47.9 -9.9 -4.9 0.0
H 0.188 1.180 -2.286 0.000 0.000 0.000 37.5 -50.8 37.4 0.0
H 2.444 -0.298 0.243 0.000 0.000 0.000 -1.5 -0.4 0.7 0.0
H 2.242 0.095 2.692 0.000 0.000 0.000 -0.6 0.2 0.6 0.0
H -1.460 2.127 2.073 0.000 0.000 0.000 0.0 0.2 -0.5 0.0
H -1.277 1.728 -0.378 0.000 0.000 0.000 -0.5 -0.5 -1.1 0.0

Sum of the work: 36.8 kcal/mol. Energy above the relaxed shape: 46.6 kcal/mol